# Calculated conformers (gas phase, atoms numbered as in the SMILES, hydrogens last, ±0.4 kJ/mol)

## CS(=O)(=O)[C@@H](C=O)Cc1ccccc1

conformer  shape                                                                    relative energy (kJ/mol)
1          C1-S2-C5-C6 -69°; S2-C5-C6-O7 102°; S2-C5-C8-C9 161°; C5-C8-C9-C10 95°   0.0
2          C1-S2-C5-C6 67°; S2-C5-C6-O7 -92°; S2-C5-C8-C9 179°; C5-C8-C9-C10 -75°   1.6
3          C1-S2-C5-C6 -57°; S2-C5-C6-O7 143°; S2-C5-C8-C9 -54°; C5-C8-C9-C10 -79°  2.5
4          C1-S2-C5-C6 152°; S2-C5-C6-O7 128°; S2-C5-C8-C9 66°; C5-C8-C9-C10 -109°  3.6

## C#Cc1cccc(C(=O)NCC#N)c1

conformer  shape                                                        relative energy (kJ/mol)
1          C6-C7-C8-O9 -24°; C7-C8-N10-C11 -173°; C8-N10-C11-C12 86°    0.0
2          C6-C7-C8-O9 -22°; C7-C8-N10-C11 -175°; C8-N10-C11-C12 -174°  0.6
3          C6-C7-C8-O9 -157°; C7-C8-N10-C11 176°; C8-N10-C11-C12 174°   1.4
4          C6-C7-C8-O9 155°; C7-C8-N10-C11 -173°; C8-N10-C11-C12 88°    1.5
5          C6-C7-C8-O9 135°; C7-C8-N10-C11 -24°; C8-N10-C11-C12 114°    18.5

## NC(=O)[C@@H]1OCC[C@H]2CCCC[C@@H]21

conformer  shape                                                                                                                                      relative energy (kJ/mol)
1          H14-N1-C2-O3 -7°; N1-C2-C4-O5 -41°; C2 on C4 axial; C9 on C8 equatorial; C12 on C13 equatorial; C7 on C8 equatorial; C4 on C13 equatorial  0.0
2          H14-N1-C2-O3 12°; N1-C2-C4-O5 30°                                                                                                          14.0
3          H14-N1-C2-O3 10°; N1-C2-C4-O5 20°                                                                                                          17.1

## CC#CCSC(C)=O

conformer  shape                                relative energy (kJ/mol)
1          C3-C4-S5-C6 -175°; C4-S5-C6-C7 178°  0.0
2          C3-C4-S5-C6 -92°; C4-S5-C6-C7 176°   0.7
3          C3-C4-S5-C6 110°; C4-S5-C6-C7 -179°  1.0
4          C3-C4-S5-C6 87°; C4-S5-C6-C7 -179°   1.6

16
CC#CCSC(C)=O conformer 1, 0.0 kJ/mol
C -3.063 2.691 -0.296
C -1.789 1.990 -0.176
C -0.733 1.418 -0.078
C 0.529 0.704 0.038
S 0.231 -1.077 -0.161
C 1.870 -1.647 0.190
C 2.002 -3.147 0.176
O 2.783 -0.898 0.438
H -3.198 3.390 0.527
H -3.891 1.984 -0.281
H -3.109 3.249 -1.229
H 1.237 1.017 -0.726
H 0.992 0.857 1.010
H 1.178 -3.623 -0.350
H 2.011 -3.497 1.207
H 2.949 -3.412 -0.287

16
CC#CCSC(C)=O conformer 2, 0.7 kJ/mol
C 1.983 2.975 -0.076
C 1.367 1.759 -0.596
C 0.857 0.753 -1.021
C 0.228 -0.458 -1.526
S -1.428 -0.732 -0.838
C -0.992 -1.748 0.554
C -2.170 -2.082 1.429
O 0.132 -2.118 0.779
H 1.702 3.131 0.964
H 1.666 3.844 -0.649
H 3.068 2.910 -0.128
H 0.106 -0.418 -2.606
H 0.812 -1.339 -1.264
H -2.086 -3.116 1.752
H -2.130 -1.440 2.307
H -3.116 -1.919 0.918

16
CC#CCSC(C)=O conformer 3, 1.0 kJ/mol
C -3.559 -1.261 0.039
C -2.357 -0.558 -0.394
C -1.362 0.020 -0.755
C -0.163 0.724 -1.184
S 0.789 1.388 0.211
C 2.205 0.318 0.149
C 3.209 0.617 1.230
O 2.356 -0.552 -0.672
H -3.487 -2.323 -0.187
H -3.703 -1.149 1.112
H -4.439 -0.865 -0.464
H 0.524 0.057 -1.706
H -0.412 1.561 -1.833
H 3.370 -0.289 1.810
H 4.150 0.892 0.759
H 2.879 1.420 1.885

16
CC#CCSC(C)=O conformer 4, 1.6 kJ/mol
C 0.216 -1.647 3.130
C -0.354 -0.766 2.118
C -0.827 -0.042 1.277
C -1.385 0.833 0.258
S -0.115 1.698 -0.707
C 0.162 0.465 -1.963
C 1.220 0.868 -2.955
O -0.451 -0.570 -2.012
H 0.248 -2.674 2.773
H 1.231 -1.341 3.377
H -0.377 -1.621 4.042
H -1.983 0.267 -0.454
H -2.001 1.612 0.703
H 1.415 0.034 -3.620
H 0.869 1.724 -3.531
H 2.131 1.162 -2.438

## O=[N+]([O-])CBCCl

conformer  shape                                                   relative energy (kJ/mol)
1          O1-N2-C4-B5 111°; N2-C4-B5-C6 7°; C4-B5-C6-Cl7 -93°     0.0
2          O1-N2-C4-B5 89°; N2-C4-B5-C6 -180°; C4-B5-C6-Cl7 0°     5.2
3          O1-N2-C4-B5 -86°; N2-C4-B5-C6 -161°; C4-B5-C6-Cl7 94°   6.8
4          O1-N2-C4-B5 89°; N2-C4-B5-C6 0°; C4-B5-C6-Cl7 180°      9.2
5          O1-N2-C4-B5 88°; N2-C4-B5-C6 -179°; C4-B5-C6-Cl7 -180°  17.2

12
O=[N+]([O-])CBCCl conformer 1, 0.0 kJ/mol
O 1.318 1.929 -0.890
N 0.210 1.449 -0.718
O -0.723 2.016 -0.162
C -0.028 0.060 -1.183
B -0.218 -0.981 -0.010
C -0.325 -0.573 1.482
Cl 1.488 -0.855 1.448
H 0.789 -0.197 -1.850
H -0.960 0.086 -1.749
H -0.322 -2.123 -0.317
H -0.741 -1.272 2.196
H -0.486 0.463 1.753

12
O=[N+]([O-])CBCCl conformer 2, 5.2 kJ/mol
O -0.396 0.277 2.796
N 0.539 0.258 2.010
O 1.617 0.804 2.180
C 0.328 -0.440 0.721
B -0.243 0.518 -0.373
C -0.546 0.005 -1.811
Cl -0.194 -1.723 -2.102
H 1.287 -0.849 0.403
H -0.360 -1.267 0.899
H -0.459 1.662 -0.133
H 0.025 0.583 -2.539
H -1.597 0.171 -2.051

12
O=[N+]([O-])CBCCl conformer 3, 6.8 kJ/mol
O 0.709 -2.557 -0.998
N -0.139 -1.686 -1.118
O -1.310 -1.875 -1.409
C 0.276 -0.288 -0.841
B 0.169 0.056 0.693
C 0.112 1.550 1.125
Cl -1.697 1.302 1.091
H 1.323 -0.217 -1.138
H -0.333 0.358 -1.468
H 0.168 -0.798 1.514
H 0.381 1.822 2.137
H 0.341 2.332 0.411

12
O=[N+]([O-])CBCCl conformer 4, 9.2 kJ/mol
O -1.105 -2.016 0.289
N -0.273 -1.544 -0.471
O 0.812 -2.046 -0.729
C -0.574 -0.224 -1.076
B -0.082 0.978 -0.190
C 0.629 0.719 1.167
Cl 1.126 2.188 2.044
H -1.653 -0.170 -1.213
H -0.088 -0.196 -2.050
H -0.287 2.069 -0.610
H 1.519 0.102 1.015
H -0.024 0.141 1.825

## C#C[C@@]12NCO[C@@H]1[C@H](F)[C@H](C#Cc1nnsc1[N+](=O)[O-])CS2

conformer  shape                  relative energy (kJ/mol)
1          S16-C17-N18-O19 173°   0.0
2          S16-C17-N18-O19 173°   9.1
3          S16-C17-N18-O19 -178°  9.4
4          S16-C17-N18-O19 -179°  11.0